Isomers of C16H31BClN2O3P, calculated (isolated molecules, 298.15 K, machine-learned potential, ±1.4 kJ/mol)

isomer: ΔH relative to the lowest isomer listed (kJ/mol)
C[C@@H]1CCC[C@@H]2CN[C@@]21OCN1CC[C@@H](P(C)C)C[C@]1(Cl)B(O)O: 41
C[C@@H]1CCC[C@@H]2CN[C@@]21OCN1CC[C@@H](P(C)C)C[C@@]1(Cl)B(O)O: 0